Computed geometry and vibrations (isolated molecules, Å, at the energy minimum)

Cc1ccc(-c2ccnc(CN)n2)cc1, C12H13N3

28
Cc1ccc(-c2ccnc(CN)n2)cc1 C12H13N3
H -1.7997 1.9291 0.9839
H 3.7241 2.4126 -0.2006
C 1.6312 2.2962 -0.4637
N 3.2695 3.6502 -1.8041
C -2.0389 -4.5303 0.6109
C -0.5767 -0.4775 0.3066
N 1.1573 1.0551 -0.3473
H 2.9516 4.4479 -1.2680
C -1.5439 -3.1174 0.4945
H -0.0483 -3.5746 -0.9738
C -0.0622 0.9022 0.1864
H 0.8083 -1.2605 -1.1206
H 3.2299 1.5663 -1.6483
C -0.4927 -2.7967 -0.3662
C -0.8008 2.0164 0.5864
C -0.2099 3.2567 0.4293
C -2.0998 -2.0955 1.2618
C 3.0223 2.4419 -1.0374
C -0.0098 -1.5002 -0.4576
H -2.9116 -2.3208 1.9409
C -1.6263 -0.7929 1.1703
H -0.7297 4.1591 0.7256
H -1.4037 -5.1063 1.2849
H 2.7041 3.6400 -2.6432
N 1.0082 3.4170 -0.0911
H -2.0692 -0.0285 1.7933
H -2.0297 -5.0295 -0.3564
H -3.0535 -4.5600 1.0034

Vibrational wavenumbers, cm⁻¹: 18, 24, 38, 68, 100, 162, 169, 223, 270, 282, 298, 335, 384, 412, 432, 489, 514, 574, 593, 647, 674, 714, 732, 787, 812, 832, 851, 866, 869, 915, 943, 970, 996, 1006, 1009, 1010, 1038, 1064, 1091, 1122, 1137, 1142, 1186, 1205, 1215, 1245, 1293, 1315, 1338, 1342, 1356, 1390, 1418, 1428, 1447, 1474, 1488, 1496, 1501, 1554, 1596, 1624, 1627, 1663, 1678, 3040, 3043, 3107, 3118, 3130, 3174, 3175, 3176, 3196, 3214, 3222, 3501, 3580
Zero-point energy: 605.1 kJ/mol
Entropy at 298.15 K (vibrations below 60 cm^-1 counted as 60): 488.6 J/(mol K)
Rotational constants (GHz): 1.749, 0.279, 0.243

OCc1ccncc1S, C6H7NOS

16
OCc1ccncc1S C6H7NOS
S -0.9633 -0.8066 -2.2933
H -0.0809 -1.7126 1.7666
H 0.6152 2.8898 1.5537
C -0.2162 -1.6161 0.6877
H 1.5937 -2.1050 0.1550
H 0.4998 0.5059 2.2353
C -0.4045 0.2627 -1.0062
C 0.2654 0.7935 1.2189
C -0.3003 1.6256 -1.2886
C -0.1177 -0.1710 0.2935
H -0.5109 1.9800 -2.2901
C 0.3279 2.1287 0.8405
H -0.2660 -1.8786 -1.8961
O 0.7103 -2.4416 -0.0117
N 0.0478 2.5499 -0.3936
H -1.2005 -2.0046 0.4285

Vibrational wavenumbers, cm⁻¹: 106, 137, 188, 220, 304, 334, 353, 386, 428, 473, 537, 624, 724, 758, 828, 864, 938, 956, 972, 988, 1053, 1064, 1134, 1192, 1198, 1252, 1263, 1316, 1375, 1420, 1435, 1508, 1514, 1594, 1628, 2690, 3042, 3103, 3172, 3175, 3192, 3832
Zero-point energy: 318.6 kJ/mol
Entropy at 298.15 K (vibrations below 60 cm^-1 counted as 60): 375.4 J/(mol K)
Rotational constants (GHz): 1.989, 1.296, 0.826